**Bond dissociation enthalpy by substituent, calculated (gas phase, 298.15 K, ±0.6 kcal/mol)**

substituent: molecule, product, bond dissociation enthalpy (kcal/mol)
methylthio: C=Cc1cc(SC)ccn1, C=Cc1cc(SC)c[c]n1 + [H], 106.5
tert-butyl: C=Cc1cc(C(C)(C)C)ccn1, C=Cc1cc(C(C)(C)C)c[c]n1 + [H], 106.6
benzyl: C=Cc1cc(Cc2ccccc2)ccn1, C=Cc1cc(Cc2ccccc2)c[c]n1 + [H], 106.6
isopropyl: C=Cc1cc(C(C)C)ccn1, C=Cc1cc(C(C)C)c[c]n1 + [H], 106.6
dimethylamino: C=Cc1cc(N(C)C)ccn1, C=Cc1cc(N(C)C)c[c]n1 + [H], 106.6
ethyl: C=Cc1cc(CC)ccn1, C=Cc1cc(CC)c[c]n1 + [H], 106.7
cyclopropyl: C=Cc1cc(C2CC2)ccn1, C=Cc1cc(C2CC2)c[c]n1 + [H], 106.7
methyl: C=Cc1cc(C)ccn1, C=Cc1cc(C)c[c]n1 + [H], 106.7
amino: C=Cc1cc(N)ccn1, C=Cc1cc(N)c[c]n1 + [H], 106.8
hydroxy: C=Cc1cc(O)ccn1, C=Cc1cc(O)c[c]n1 + [H], 106.8
vinyl: C=Cc1ccnc(C=C)c1, C=Cc1c[c]nc(C=C)c1 + [H], 106.9
carbamoyl: C=Cc1cc(C(N)=O)ccn1, C=Cc1cc(C(N)=O)c[c]n1 + [H], 107.0
acetyl: C=Cc1cc(C(C)=O)ccn1, C=Cc1cc(C(C)=O)c[c]n1 + [H], 107.0
formyl: C=Cc1cc(C=O)ccn1, C=Cc1cc(C=O)c[c]n1 + [H], 107.1
acetoxy: C=Cc1cc(OC(C)=O)ccn1, C=Cc1cc(OC(C)=O)c[c]n1 + [H], 107.1
ethynyl: C#Cc1ccnc(C=C)c1, C#Cc1c[c]nc(C=C)c1 + [H], 107.1
carboxy: C=Cc1cc(C(=O)O)ccn1, C=Cc1cc(C(=O)O)c[c]n1 + [H], 107.3
trifluoromethyl: C=Cc1cc(C(F)(F)F)ccn1, C=Cc1cc(C(F)(F)F)c[c]n1 + [H], 107.5
cyano: C=Cc1cc(C#N)ccn1, C=Cc1cc(C#N)c[c]n1 + [H], 107.5
nitro: C=Cc1cc([N+](=O)[O-])ccn1, C=Cc1cc([N+](=O)[O-])c[c]n1 + [H], 107.8